## Geometry of COc1cc(NC(C)=O)cc([N+](=O)[O-])c1, C9H10N2O4, computed (gas phase, Å, at the energy minimum)

Rotational constants (GHz): 0.780, 0.399, 0.265

25
C9H10N2O4
C -0.2185 -0.2317 -0.5437
O -2.5187 -0.5253 1.2450
N -1.5028 -0.7388 -0.7899
H 0.6999 0.2631 3.4045
C 1.0023 1.2764 3.1390
H -1.6656 -1.0498 -1.7315
H 3.3643 1.1624 -0.0454
H 1.5436 1.7250 3.9641
H -3.6804 -2.5743 -0.5166
O 2.4982 -0.1676 -3.5874
C 1.9465 0.2720 -1.3908
O 4.0145 0.7108 -2.3154
C 1.4531 0.7641 0.8754
C -3.7836 -1.4898 -0.5417
H -0.5504 0.2478 1.5089
C 0.6756 -0.2327 -1.6096
C -2.5592 -0.8622 0.0785
C 2.3679 0.7747 -0.1778
O 1.9061 1.2684 2.0448
H 0.4085 -0.6086 -2.5853
C 0.1640 0.2637 0.7066
H -4.6495 -1.2105 0.0485
H 0.1176 1.8720 2.9123
N 2.8933 0.2722 -2.5168
H -3.9267 -1.1813 -1.5756